Calculated reaction thermochemistry (gas phase, 298.15 K, ±0.6 to 1.2 kcal/mol)

| reaction | reaction enthalpy (kcal/mol) | ΔG (kcal/mol) | log10 K |
| --- | --- | --- | --- |
| COC1(S)CCS1=O + O (water) → COC1(S)CCS1 + OO (hydrogen peroxide) | 55.5 | 53.9 | -39.5 |
| SC1(OCCl)CCS1 + Cl (hydrogen chloride) → COC1(S)CCS1 + ClCl (chlorine) | 28.2 | 27.3 | -20.0 |
| COC1(S)SCC1Cl + Cl (hydrogen chloride) → COC1(S)CCS1 + ClCl (chlorine) | 30.6 | 29.9 | -21.9 |
| COC1(S)Cc2cc(CCl)[nH]c2C1 + Cl (hydrogen chloride) → COC1(S)Cc2cc(C)[nH]c2C1 + ClCl (chlorine) | 28.1 | 27.3 | -20.0 |
| COC1(S)Cc2[nH]c(C)c([N+](=O)[O-])c2C1 + O (water) → COC1(S)Cc2cc(C)[nH]c2C1 + O[N+](=O)[O-] (nitric acid) | 33.1 | 31.5 | -23.1 |
| COC1(S)Cc2[nH]c(C)cc2C1Cl + Cl (hydrogen chloride) → COC1(S)Cc2cc(C)[nH]c2C1 + ClCl (chlorine) | 29.4 | 28.6 | -20.9 |
| COC1(SCCl)Cc2c(S(C)(=O)=O)nsc2C1S(C)(=O)=O + Cl (hydrogen chloride) → COC1(SC)Cc2c(S(C)(=O)=O)nsc2C1S(C)(=O)=O + ClCl (chlorine) | 27.3 | 25.9 | -19.0 |
| COC1(SC)Cc2c(S(C)(=O)=O)nsc2C1(Cl)S(C)(=O)=O + Cl (hydrogen chloride) → COC1(SC)Cc2c(S(C)(=O)=O)nsc2C1S(C)(=O)=O + ClCl (chlorine) | 22.5 | 21.1 | -15.5 |
| COC1(S(C)=O)Cc2c(S(C)(=O)=O)nsc2C1S(C)(=O)=O + O (water) → COC1(SC)Cc2c(S(C)(=O)=O)nsc2C1S(C)(=O)=O + OO (hydrogen peroxide) | 48.7 | 46.6 | -34.2 |
| C[Si](C)(C)C1(OCCl)CCOCC1Cn1cccc1OC(=O)O + Cl (hydrogen chloride) → COC1([Si](C)(C)C)CCOCC1Cn1cccc1OC(=O)O + ClCl (chlorine) | 27.7 | 27.1 | -19.8 |
| COC1([Si](C)(C)C)CCOCC1Cn1cc([N+](=O)[O-])cc1OC(=O)O + O (water) → COC1([Si](C)(C)C)CCOCC1Cn1cccc1OC(=O)O + O[N+](=O)[O-] (nitric acid) | 31.2 | 29.5 | -21.6 |
| CNC(=O)Oc1cccn1CC1COCCC1(OC)[Si](C)(C)C + O (water) → COC1([Si](C)(C)C)CCOCC1Cn1cccc1OC(=O)O + CN (methylamine) | 10.3 | 9.5 | -7.0 |
| COC1([Si](C)(C)C)CCOCC1C + Cn1cccc1OC(=O)O → COC1([Si](C)(C)C)CCOCC1Cn1cccc1OC(=O)O + C (methane) | -6.7 | -2.4 | 1.7 |
| COC12CNCOC1C(C(C)(C)C(F)F)C(Cl)C2 + Cl (hydrogen chloride) → COC12CCC(C(C)(C)C(F)F)C1OCNC2 + ClCl (chlorine) | 29.9 | 29.5 | -21.6 |
| CC(C)(C(F)F)C1CCC2(OCCl)CNCOC12 + Cl (hydrogen chloride) → COC12CCC(C(C)(C)C(F)F)C1OCNC2 + ClCl (chlorine) | 31.7 | 30.9 | -22.7 |
| CC(F)F + COC12CCC(C(C)C)C1OCNC2 → COC12CCC(C(C)(C)C(F)F)C1OCNC2 + C (methane) | -5.2 | -1.9 | 1.4 |